Distorted molecules: calculated positions (pm) and forces (nN, ±0.014); atoms in the order of the SMILES, hydrogens last

**C=C[C@H](CF)[S@@](C)=O**

Energy above the relaxed shape: 699 zJ

C1: at (-4.1, -244.1, 28.6); force (6.183, 6.336, 11.408)
C2: at (52.4, -105.3, 37.0); force (-5.696, -14.040, 1.235)
C3: at (31.7, -20.7, -78.0); force (-2.097, -0.051, 0.538)
C4: at (143.5, 70.0, -74.9); force (-3.955, 7.225, -7.236)
F5: at (170.6, 115.8, 42.6); force (-0.022, 4.483, 7.764)
S6: at (-142.2, 58.3, -58.3); force (3.694, -0.408, -14.359)
C7: at (-133.5, 137.0, 80.0); force (9.700, -5.055, 10.466)
O8: at (-128.8, 171.0, -168.3); force (-1.319, -3.364, 3.140)
H9: at (-3.0, -318.9, 132.6); force (0.107, 3.832, -5.225)
H10: at (-53.3, -279.2, -49.7); force (-2.920, -2.402, -5.685)
H11: at (76.7, -87.4, 142.0); force (0.774, 1.563, -1.321)
H12: at (35.0, -64.1, -181.0); force (-0.915, -0.363, 1.763)
H13: at (226.7, 19.0, -87.9); force (5.977, -4.430, -4.031)
H14: at (126.5, 158.2, -152.7); force (0.835, -2.621, 2.357)
H15: at (-216.9, 183.2, 73.7); force (-9.104, 5.740, 1.266)
H16: at (-138.6, 40.5, 154.6); force (-0.092, 4.266, -1.551)
H17: at (-44.8, 200.2, 101.3); force (-1.153, -0.711, -0.527)

**COO/C=C/CC(C)(C)C**

Energy above the relaxed shape: 107 zJ

C1: at (-377.2, -49.6, -3.3); force (3.649, 2.884, 3.033)
O2: at (-316.4, -158.9, -59.8); force (2.397, -2.540, 0.428)
O3: at (-239.9, -223.8, 54.6); force (-0.108, 1.037, -1.851)
C4: at (-103.5, -192.1, 45.2); force (-5.059, 0.373, -1.498)
C5: at (-45.3, -114.9, -42.9); force (2.605, -0.225, 0.464)
C6: at (102.2, -92.0, -30.9); force (-0.787, 3.341, -3.893)
C7: at (139.4, 56.8, -5.7); force (-0.954, 0.994, 1.833)
C8: at (80.4, 104.2, 132.1); force (1.445, -2.535, -0.614)
C9: at (289.0, 71.5, -2.0); force (3.101, -2.377, 0.044)
C10: at (86.5, 149.5, -112.5); force (-2.449, 1.106, 0.890)
H11: at (-441.9, -80.0, 75.5); force (-1.021, -0.078, 1.055)
H12: at (-430.2, -1.4, -80.6); force (-1.025, 0.832, -1.540)
H13: at (-296.1, 24.5, 40.0); force (-2.514, -1.970, -1.268)
H14: at (-61.2, -241.7, 124.9); force (1.998, -1.332, 2.537)
H15: at (-94.0, -73.0, -126.4); force (-1.172, 0.558, -0.915)
H16: at (149.5, -119.1, -127.4); force (-0.131, -0.036, 0.703)
H17: at (146.3, -147.3, 44.1); force (1.299, -2.268, 2.642)
H18: at (113.2, 204.0, 155.4); force (-0.065, 0.742, -0.038)
H19: at (-28.1, 95.9, 131.9); force (0.056, 0.184, 0.150)
H20: at (122.6, 37.0, 210.4); force (-0.717, 0.665, -0.497)
H21: at (324.7, 171.5, 20.0); force (-0.440, 0.490, 0.079)
H22: at (335.7, 5.0, 77.9); force (-0.910, 1.042, -1.555)
H23: at (337.3, 43.1, -100.7); force (-0.976, 0.272, 1.630)
H24: at (-26.6, 148.5, -112.0); force (1.875, 0.319, -0.184)
H25: at (122.1, 253.6, -97.5); force (-0.513, -0.919, 0.129)
H26: at (120.4, 119.4, -208.3); force (0.419, -0.557, -1.765)

**FC(F)COCC(F)F**

Energy above the relaxed shape: 77 zJ

F1: at (96.3, 31.3, 313.5); force (0.981, 0.769, -3.062)
C2: at (130.1, 19.6, 176.5); force (-3.559, -2.880, 2.183)
F3: at (134.3, -118.5, 158.8); force (0.701, 1.817, -0.378)
C4: at (17.3, 76.6, 90.1); force (-0.578, -2.984, 2.665)
O5: at (52.8, 64.9, -45.7); force (-0.102, 1.244, 0.625)
C6: at (4.4, -51.6, -109.1); force (2.271, 0.325, 1.303)
C7: at (-122.2, -23.1, -172.6); force (-5.831, -1.187, -0.248)
F8: at (-228.7, -2.4, -85.3); force (1.701, 0.264, 0.275)
F9: at (-166.5, -129.1, -246.2); force (1.129, -0.149, -0.264)
H10: at (223.7, 63.8, 154.5); force (1.760, 0.267, 0.282)
H11: at (-73.4, 13.0, 119.6); force (1.517, 1.893, -1.004)
H12: at (7.2, 178.4, 126.1); force (-0.576, 0.489, -1.030)
H13: at (2.3, -132.8, -39.0); force (-0.360, -0.967, 0.163)
H14: at (73.8, -72.3, -188.8); force (0.524, -0.499, -0.373)
H15: at (-121.0, 62.0, -234.9); force (0.424, 1.601, -1.140)